**Bond dissociation enthalpies of CSC1CN(C(N)=O)CCO1 (computed, gas phase, 298.15 K, ±2 kJ/mol)**

bond: radicals formed; bond dissociation enthalpy (kJ/mol)
C-S: C[S] + NC(=O)N1C[CH]OCC1; 301
C-S: [CH3] (methyl radical) + NC(=O)N1CCOC([S])C1; 312
C-N: CSC1C[N]CCO1 + N[C]=O; 373
C-H: CS[C]1CN(C(N)=O)CCO1 + [H] (hydrogen atom); 390
C-H: CSC1[CH]N(C(N)=O)CCO1 + [H] (hydrogen atom); 391
C-H: CSC1CN(C(N)=O)[CH]CO1 + [H] (hydrogen atom); 395
C-H: [CH2]SC1CN(C(N)=O)CCO1 + [H] (hydrogen atom); 398
C-N: CSC1CN([C]=O)CCO1 + [NH2] (amino radical); 399
C-H: CSC1CN(C(N)=O)C[CH]O1 + [H] (hydrogen atom); 410
N-H: CSC1CN(C([NH])=O)CCO1 + [H] (hydrogen atom); 449